## Conformers, calculated (isolated molecules, atoms numbered as in the SMILES, hydrogens last, machine-learned potential, ±0.4 kJ/mol)

### O=C(Oc1nnon1)[C@H]1C[C@H](O[C@@H](F)c2cccnc2)CCS1

conformer: shape | relative energy (kJ/mol)
1: O1-C2-O3-C4 3°; C2-O3-C4-N5 76°; O1-C2-C9-C10 -9°; C10-C11-O12-C13 137°; C11-O12-C13-F14 68°; C2 on C9 equatorial; O12 on C11 axial | 0.00
2: O1-C2-O3-C4 -2°; C2-O3-C4-N5 -74°; O1-C2-C9-C10 -108°; C10-C11-O12-C13 86°; C11-O12-C13-F14 79°; C2 on C9 equatorial; O12 on C11 axial | 1.79
3: O1-C2-O3-C4 -2°; C2-O3-C4-N5 -78°; O1-C2-C9-C10 -111°; C10-C11-O12-C13 132°; C11-O12-C13-F14 67°; C2 on C9 equatorial; O12 on C11 axial | 2.19
4: O1-C2-O3-C4 -5°; C2-O3-C4-N5 -84°; O1-C2-C9-C10 -119°; C10-C11-O12-C13 70°; C11-O12-C13-F14 133°; C2 on C9 equatorial; O12 on C11 axial | 3.91
5: O1-C2-O3-C4 3°; C2-O3-C4-N5 80°; O1-C2-C9-C10 102°; C10-C11-O12-C13 86°; C11-O12-C13-F14 75°; C2 on C9 equatorial; O12 on C11 axial | 5.30

### O=C(Oc1nnon1)[C@H]1C[C@@H](O[C@H](F)c2cccnc2)CCS1

1: O1-C2-O3-C4 -4°; C2-O3-C4-N5 -76°; O1-C2-C9-C10 112°; C10-C11-O12-C13 -89°; C11-O12-C13-F14 -73°; C2 on C9 equatorial; O12 on C11 equatorial | 0.00
2: O1-C2-O3-C4 3°; C2-O3-C4-N5 80°; O1-C2-C9-C10 118°; C10-C11-O12-C13 -141°; C11-O12-C13-F14 -70°; C2 on C9 equatorial; O12 on C11 equatorial | 0.13
3: O1-C2-O3-C4 -3°; C2-O3-C4-N5 -73°; O1-C2-C9-C10 -108°; C10-C11-O12-C13 -67°; C11-O12-C13-F14 80°; C2 on C9 equatorial; O12 on C11 equatorial | 0.54
4: O1-C2-O3-C4 -4°; C2-O3-C4-N5 -67°; O1-C2-C9-C10 -105°; C10-C11-O12-C13 -152°; C11-O12-C13-F14 -69° | 8.37
5: O1-C2-O3-C4 5°; C2-O3-C4-N5 75°; O1-C2-C9-C10 119°; C10-C11-O12-C13 -146°; C11-O12-C13-F14 -165°; C2 on C9 equatorial; O12 on C11 equatorial | 16.21

### O=C(Oc1nnon1)c1cc(CSc2cnco2)[nH]n1

1: O1-C2-O3-C4 -4°; C2-O3-C4-N5 -77°; O1-C2-C9-C10 -1°; C10-C11-C12-S13 -120°; C11-C12-S13-C14 53° | 0.00
2: O1-C2-O3-C4 -4°; C2-O3-C4-N5 -76°; O1-C2-C9-C10 0°; C10-C11-C12-S13 131°; C11-C12-S13-C14 91° | 0.67
3: O1-C2-O3-C4 -4°; C2-O3-C4-N5 -75°; O1-C2-C9-C10 0°; C10-C11-C12-S13 -129°; C11-C12-S13-C14 -92° | 0.70
4: O1-C2-O3-C4 4°; C2-O3-C4-N5 77°; O1-C2-C9-C10 1°; C10-C11-C12-S13 124°; C11-C12-S13-C14 165° | 6.43

### O=C(Oc1nnon1)c1ccsc1

1: O1-C2-O3-C4 4°; C2-O3-C4-N5 76°; O1-C2-C9-C10 1° | 0.00
2: O1-C2-O3-C4 4°; C2-O3-C4-N5 75°; O1-C2-C9-C10 179° | 1.17

### O=C(Oc1nnon1)c1nnco1

1: O1-C2-O3-C4 -4°; C2-O3-C4-N5 -76°; O1-C2-C9-N10 179° | 0.00
2: O1-C2-O3-C4 5°; C2-O3-C4-N5 75°; O1-C2-C9-N10 1° | 4.10
3: O1-C2-O3-C4 -148°; C2-O3-C4-N5 -138°; O1-C2-C9-N10 -160° | 13.59

### O=C(Oc1nnon1)n1cnnn1

1: O1-C2-O3-C4 4°; C2-O3-C4-N5 74°; O1-C2-N9-C10 0° | 0.00
2: O1-C2-O3-C4 4°; C2-O3-C4-N5 75°; O1-C2-N9-C10 -179° | 4.90